**Isomers, computed (gas phase, 298.15 K)**

**C9H10N2O3 (±0.01 eV)**

| isomer | enthalpy above the lowest of these (eV) |
| --- | --- |
| O=[N+]([O-])CCc1ccccc1/C=N\O | 0.146 |
| O=[N+]([O-])CCc1ccccc1/C=N/O | 0.000 |

**C3HN5O (±0.018 eV)**

| isomer | enthalpy above the lowest of these (eV) |
| --- | --- |
| c1nnnc2onnc12 | 1.650 |
| N#Cc1nnnn1C=O | 0.000 |

**C11H14N2 (±0.02 eV)**

| isomer | enthalpy above the lowest of these (eV) |
| --- | --- |
| C#CCC[C@@H](CN)c1ccncc1 | 1.235 |
| C=C(C)[C@@H]1CN1c1ccc(N)cc1 | 0.894 |
| C=CC[C@@H]1N[C@@H]1c1ccc(N)cc1 | 0.817 |
| CN(C)/C=C/C=C/c1ccncc1 | 0.644 |
| NC[C@@H]1C=C(c2ccc(N)cc2)C1 | 0.557 |
| Cc1ccc(/N=C/C=C/CN)cc1 | 0.265 |
| C(=C\[C@@H]1CCCN1)/c1ccccn1 | 0.170 |
| CN(C)CCc1ccc(C#N)cc1 | 0.000 |

**C15H15F3 (±0.012 eV)**

| isomer | enthalpy above the lowest of these (eV) |
| --- | --- |
| CC[C@H]1C=C[C@H](c2ccc(C(F)(F)F)cc2)C=C1 | 0.009 |
| CC[C@H]1C=C[C@@H](c2ccc(C(F)(F)F)cc2)C=C1 | 0.000 |

**C9H8N2 (±0.02 eV)**

| isomer | enthalpy above the lowest of these (eV) |
| --- | --- |
| C=Cc1ccc2nc[nH]c2c1 | 0.135 |
| C=Cc1nc2ccccc2[nH]1 | 0.000 |

**C10H15NO (±0.02 eV)**

| isomer | enthalpy above the lowest of these (eV) |
| --- | --- |
| COC[C@@H]1CCC=C[C@H]1CC#N | 0.507 |
| COC[C@@H]1C=CCC[C@H]1CC#N | 0.493 |
| CC(=O)C[C@H]1C=C[C@@H](CN)C=C1 | 0.345 |
| NC(=O)C1=CCC[C@@H]1C1CCC1 | 0.016 |
| NC(=O)[C@@H]1C=CCC[C@H]1C1CC1 | 0.000 |